Conformers (calculated, gas phase, atoms numbered as in the SMILES, hydrogens last, from a machine-learned potential, ±0.4 kJ/mol)

C=CO[C@@H](/C=C/SC)c1ccc(Cl)cc1:

conformer  shape                                                                                     ΔE (kJ/mol)
1          C1-C2-O3-C4 4°; C2-O3-C4-C5 161°; O3-C4-C5-C6 132°; C5-C6-S7-C8 156°; O3-C4-C9-C10 -35°   0.0
2          C1-C2-O3-C4 -8°; C2-O3-C4-C5 81°; O3-C4-C5-C6 8°; C5-C6-S7-C8 150°; O3-C4-C9-C10 -64°     4.2
3          C1-C2-O3-C4 -8°; C2-O3-C4-C5 81°; O3-C4-C5-C6 8°; C5-C6-S7-C8 154°; O3-C4-C9-C10 101°     4.2
4          C1-C2-O3-C4 -1°; C2-O3-C4-C5 79°; O3-C4-C5-C6 134°; C5-C6-S7-C8 155°; O3-C4-C9-C10 -43°   5.0
5          C1-C2-O3-C4 -1°; C2-O3-C4-C5 76°; O3-C4-C5-C6 -134°; C5-C6-S7-C8 142°; O3-C4-C9-C10 152°  6.5

C=CO[C@@H](/C=C\SC)c1ccc(Cl)cc1:

conformer  shape                                                                                       ΔE (kJ/mol)
1          C1-C2-O3-C4 1°; C2-O3-C4-C5 75°; O3-C4-C5-C6 -138°; C5-C6-S7-C8 153°; O3-C4-C9-C10 156°     0.0
2          C1-C2-O3-C4 -175°; C2-O3-C4-C5 68°; O3-C4-C5-C6 -131°; C5-C6-S7-C8 154°; O3-C4-C9-C10 169°  6.9
3          C1-C2-O3-C4 -175°; C2-O3-C4-C5 67°; O3-C4-C5-C6 -134°; C5-C6-S7-C8 155°; O3-C4-C9-C10 -23°  7.0

CSC[C@@](N)(C#N)c1ccc(C#N)cc1:

conformer  shape                                                                    ΔE (kJ/mol)
1          C1-S2-C3-C4 -92°; S2-C3-C4-N5 180°; C3-C4-N5-H21 179°; C3-C4-C8-C9 -99°  0.0
2          C1-S2-C3-C4 101°; S2-C3-C4-N5 -55°; C3-C4-N5-H21 62°; C3-C4-C8-C9 83°    0.1
3          C1-S2-C3-C4 96°; S2-C3-C4-N5 -178°; C3-C4-N5-H21 -179°; C3-C4-C8-C9 76°  0.7
4          C1-S2-C3-C4 95°; S2-C3-C4-N5 65°; C3-C4-N5-H21 58°; C3-C4-C8-C9 91°      3.7
5          C1-S2-C3-C4 93°; S2-C3-C4-N5 62°; C3-C4-N5-H21 -176°; C3-C4-C8-C9 -76°   4.7

CC[C@@H](Cl)CCc1ccc([N+](=O)[O-])cc1:

conformer  shape                                                                                          ΔE (kJ/mol)
1          C1-C2-C3-Cl4 64°; C2-C3-C5-C6 177°; C3-C5-C6-C7 -58°; C5-C6-C7-C8 102°; C9-C10-N11-O12 180°    0.0
2          C1-C2-C3-Cl4 173°; C2-C3-C5-C6 178°; C3-C5-C6-C7 -59°; C5-C6-C7-C8 102°; C9-C10-N11-O12 0°     2.5
3          C1-C2-C3-Cl4 -66°; C2-C3-C5-C6 174°; C3-C5-C6-C7 -58°; C5-C6-C7-C8 101°; C9-C10-N11-O12 -180°  2.8
4          C1-C2-C3-Cl4 64°; C2-C3-C5-C6 176°; C3-C5-C6-C7 -177°; C5-C6-C7-C8 97°; C9-C10-N11-O12 0°      3.9
5          C1-C2-C3-Cl4 -65°; C2-C3-C5-C6 172°; C3-C5-C6-C7 -177°; C5-C6-C7-C8 92°; C9-C10-N11-O12 0°     6.2

BCC(=O)OC:

conformer  shape                                                 ΔE (kJ/mol)
1          H7-B1-C2-C3 9°; B1-C2-C3-O4 99°; C2-C3-O5-C6 177°     0.0
2          H7-B1-C2-C3 -179°; B1-C2-C3-O4 92°; C2-C3-O5-C6 176°  0.1

COC(=O)[C@@H]1CCS[C@@H](CN)C1:

conformer  shape                                                                                                               ΔE (kJ/mol)
1          C1-O2-C3-O4 2°; O2-C3-C5-C6 -159°; S8-C9-C10-N11 -177°; C9-C10-N11-H24 -171°; C3 on C5 equatorial; C10 on C9 axial  0.0
2          C1-O2-C3-O4 0°; O2-C3-C5-C6 -6°; S8-C9-C10-N11 57°; C9-C10-N11-H24 -74°; C3 on C5 equatorial; C10 on C9 axial       5.9
3          C1-O2-C3-O4 0°; O2-C3-C5-C6 59°; S8-C9-C10-N11 57°; C9-C10-N11-H24 -75°; C3 on C5 equatorial; C10 on C9 axial       6.3
4          C1-O2-C3-O4 -1°; O2-C3-C5-C6 -69°; S8-C9-C10-N11 68°; C9-C10-N11-H24 177°                                           9.9
5          C1-O2-C3-O4 -1°; O2-C3-C5-C6 -64°; S8-C9-C10-N11 -168°; C9-C10-N11-H24 -59°                                         11.2